Calculated conformers (gas phase, atoms numbered as in the SMILES, hydrogens last, ±0.1 kcal/mol)

C=CC/C=C/C=C\C=C/NC(C)=O

conformer,shape,relative energy (kcal/mol)
1,C1-C2-C3-C4 116°; C2-C3-C4-C5 117°; C4-C5-C6-C7 180°; C6-C7-C8-C9 180°; C8-C9-N10-C11 -180°,0.00
2,C1-C2-C3-C4 -115°; C2-C3-C4-C5 -113°; C4-C5-C6-C7 -170°; C6-C7-C8-C9 50°; C8-C9-N10-C11 179°,0.09
3,C1-C2-C3-C4 10°; C2-C3-C4-C5 -116°; C4-C5-C6-C7 -180°; C6-C7-C8-C9 -178°; C8-C9-N10-C11 -180°,0.15
4,C1-C2-C3-C4 11°; C2-C3-C4-C5 -113°; C4-C5-C6-C7 174°; C6-C7-C8-C9 -51°; C8-C9-N10-C11 180°,0.46
5,C1-C2-C3-C4 -120°; C2-C3-C4-C5 119°; C4-C5-C6-C7 179°; C6-C7-C8-C9 180°; C8-C9-N10-C11 179°,0.50

C=CC/C=C/C=C/C=C/OC(C)=O

conformer,shape,relative energy (kcal/mol)
1,C1-C2-C3-C4 117°; C2-C3-C4-C5 117°; C4-C5-C6-C7 -180°; C6-C7-C8-C9 180°; C8-C9-O10-C11 -180°,0.00
2,C1-C2-C3-C4 116°; C2-C3-C4-C5 -9°; C4-C5-C6-C7 -180°; C6-C7-C8-C9 -180°; C8-C9-O10-C11 -180°,0.26
3,C1-C2-C3-C4 122°; C2-C3-C4-C5 -117°; C4-C5-C6-C7 -179°; C6-C7-C8-C9 -179°; C8-C9-O10-C11 -178°,0.56
4,C1-C2-C3-C4 -118°; C2-C3-C4-C5 -119°; C4-C5-C6-C7 179°; C6-C7-C8-C9 -32°; C8-C9-O10-C11 176°,3.14
5,C1-C2-C3-C4 -116°; C2-C3-C4-C5 -118°; C4-C5-C6-C7 180°; C6-C7-C8-C9 180°; C8-C9-O10-C11 1°,3.36

C=CC/C=C/C=C/C=C\OC(C)=O

conformer,shape,relative energy (kcal/mol)
1,C1-C2-C3-C4 -117°; C2-C3-C4-C5 -118°; C4-C5-C6-C7 179°; C6-C7-C8-C9 179°; C8-C9-O10-C11 -177°,0.00
2,C1-C2-C3-C4 10°; C2-C3-C4-C5 -116°; C4-C5-C6-C7 -180°; C6-C7-C8-C9 -180°; C8-C9-O10-C11 179°,0.14
3,C1-C2-C3-C4 118°; C2-C3-C4-C5 -11°; C4-C5-C6-C7 -180°; C6-C7-C8-C9 -179°; C8-C9-O10-C11 -180°,0.22